**Proton affinities, calculated (gas phase, 298.15 K, from a machine-learned potential, ±0.5 kcal/mol)**

C=Cc1nc(CN)co1

ion formed	atom	proton affinity (kcal/mol)
C=Cc1[nH+]c(CN)co1	N	224.2
C=Cc1nc(C[NH3+])co1	N	222.6

C=Cc1nc(Cc2ccccc2)co1

ion formed	atom	proton affinity (kcal/mol)
C=Cc1[nH+]c(Cc2ccccc2)co1	N	223.1

C=Cc1nc(Cl)co1

ion formed	atom	proton affinity (kcal/mol)
C=Cc1[nH+]c(Cl)co1	N	210.5

C=Cc1nc(F)co1

ion formed	atom	proton affinity (kcal/mol)
C=Cc1[nH+]c(F)co1	N	206.1

C=Cc1nc(OC)co1

ion formed	atom	proton affinity (kcal/mol)
C=Cc1[nH+]c(OC)co1	N	218.3
C=Cc1nc([OH+]C)co1	O	182.8